Reaction enthalpies from bond strengths (calculated, isolated molecules, 298.15 K, bond dissociation enthalpies in kJ/mol, ±2 kJ/mol)

Cc1cc(CO)no1 + OO -> OCc1cc(CO)on1 + O; broken C-H in Cc1cc(CO)no1 377.7, O-O in OO 209.5; formed C-O in OCc1cc(CO)on1 333.6, H-O in O 496.4; ΔH 587.2 - 830.0 = -242.8 kJ/mol